**Computed reaction thermochemistry (gas phase, 298.15 K, machine-learned potential, ±0.8 kcal/mol)**

reaction: type | ΔH (kcal/mol) | ΔG (kcal/mol) | log10 K
- NC(=O)Nc1ccc(C(F)(F)F)cc1 + methane, C = Cc1ccc(NC(N)=O)cc1 + fluoroform, FC(F)F: exchange of groups with methane | 6.1 | 3.6 | -2.6